## Calculated bond strengths (gas phase, 298.15 K, some bonds left out, ±0.02 eV)

### CC1C=N1

bond: radicals formed | bond dissociation enthalpy (eV)
C-H: C[C]1C=N1 + hydrogen atom, [H] | 4.409
C-H: CC1[C]=N1 + hydrogen atom, [H] | 4.239
C-C: methyl radical, [CH3] + [CH]1C=N1 | 4.094

### C=Cc1cc(C#N)no1

C-C: C=Cc1c[c]no1 + [C]#N | 5.771
C-C: vinyl radical, [CH]=C + N#Cc1c[c]on1 | 5.463
C-H: C=Cc1[c]c(C#N)no1 + hydrogen atom, [H] | 5.329
C-H: [CH]=Cc1cc(C#N)no1 + hydrogen atom, [H] | 4.893
C-H: C=[C]c1cc(C#N)no1 + hydrogen atom, [H] | 4.603

### NCC(=O)CC(=O)O

O-H: NCC(=O)CC([O])=O + hydrogen atom, [H] | 4.786
C-O: NCC(=O)C[C]=O + hydroxyl radical, [OH] | 4.735
N-H: [NH]CC(=O)CC(=O)O + hydrogen atom, [H] | 4.376
C-H: NCC(=O)[CH]C(=O)O + hydrogen atom, [H] | 4.000
C-C: [CH2]C(=O)CN + O=[C]O | 3.698
C-N: amino radical, [NH2] + [CH2]C(=O)CC(=O)O | 3.501
C-C: [CH2]N + O=[C]CC(=O)O | 3.409
C-C: NC[C]=O + [CH2]C(=O)O | 3.377
C-H: N[CH]C(=O)CC(=O)O + hydrogen atom, [H] | 3.193